# Isomers of C9H17N3, computed (gas phase, 298.15 K, ±0.2 kcal/mol)

isomer,ΔH relative to the lowest isomer listed (kcal/mol)
C1C[C@@]23CCN[C@@H]2CNC[C@@H]3N1,5.9
C1CC23CCN[C@@H]2CNC[C@H]3N1,0.0